**Computed geometry (gas phase, Å, at the energy minimum)**

27
C10H12N2O3
N 2.632 -2.242 1.077
C 1.632 -1.480 0.891
C -2.144 0.950 -0.390
C -1.491 -0.030 0.348
C -0.514 -0.836 -0.229
H -0.297 -2.067 1.514
H -0.598 0.485 -3.363
C 1.526 2.064 1.613
H -1.740 -0.163 1.393
H 0.547 -1.247 -2.049
C 1.315 0.607 1.861
H -2.456 2.019 -3.457
N -2.437 2.177 -2.464
O 0.672 0.116 2.746
C -0.853 0.342 -2.320
C -1.832 1.150 -1.734
H 3.091 -4.037 1.096
O 2.256 -3.588 0.956
H 1.202 2.629 2.479
H 0.268 -2.824 0.036
O 1.949 -0.135 0.909
H 0.934 2.349 0.743
C 0.220 -1.878 0.573
H -3.345 2.443 -2.122
H 2.571 2.263 1.388
C -0.209 -0.633 -1.575
H -2.900 1.566 0.081
SMILES: CC(=O)O/C(Cc1ccc(N)cc1)=N/O

24
C7H13NO3
C 0.308 -1.119 -0.044
H 0.553 2.085 1.053
H 2.339 -1.743 -0.475
O -1.062 1.383 -0.041
C -0.541 1.834 -1.201
H -2.451 2.517 -1.864
H 2.584 0.545 3.132
H 1.089 -2.909 -0.932
H 1.540 -2.701 0.765
H -1.961 0.959 -2.512
H -1.192 2.438 -3.127
O 0.626 2.079 -1.352
C -0.123 1.235 1.029
C -1.605 1.954 -2.250
C -1.026 -1.749 0.367
O 1.815 0.819 2.630
H -0.719 1.235 1.939
C 1.389 -2.181 -0.179
H 0.176 -0.640 -1.017
H -0.922 -2.241 1.334
H -1.326 -2.499 -0.364
N 1.651 -0.258 1.734
C 0.678 -0.038 0.936
H -1.819 -1.006 0.438
SMILES: CC(=O)OC/C(=N\O)C(C)C

19
C5H8N2O4
O 0.402 2.495 -0.234
O -0.909 -1.295 -0.587
C -3.154 -1.235 0.080
O -1.308 -0.987 1.606
H 2.285 2.497 0.182
H -3.408 -0.333 -0.474
H -3.777 -1.311 0.964
H -3.312 -2.086 -0.578
H 3.875 1.771 0.291
C 2.387 0.461 -0.054
H -0.422 2.982 -0.294
H 0.998 -1.621 -1.156
N -0.033 1.170 -0.325
C 0.479 -1.148 -0.328
H 0.756 -1.655 0.594
N 2.882 1.692 0.173
C -1.715 -1.155 0.488
O 3.078 -0.542 -0.112
C 0.895 0.298 -0.236
SMILES: CC(=O)OC/C(=N/O)C(N)=O